## Geometry and vibrations of O/C(=C/OC(F)(F)F)CC(F)F, C5H5F5O2, computed (gas phase, Å, at the energy minimum)

Frequencies (harmonic, cm-1): 15, 42, 54, 84, 114, 193, 230, 321, 331, 378, 401, 432, 462, 482, 532, 568, 608, 628, 681, 690, 820, 880, 906, 916, 1048, 1113, 1149, 1158, 1217, 1228, 1252, 1280, 1307, 1315, 1330, 1400, 1412, 1437, 1472, 1770, 3066, 3114, 3150, 3234, 3822
Zero-point energy: 2.978 eV
Entropy at 298.15 K (vibrations below 60 cm^-1 counted as 60): 452.4 J/(mol K)
Rotational constants (GHz): 1.783, 0.425, 0.373

17
O/C(=C/OC(F)(F)F)CC(F)F
C -0.616 1.946 -1.895
F -1.233 3.070 -1.532
C -0.785 1.048 0.231
C 0.322 -2.253 0.621
F 1.088 -3.201 0.039
H 0.454 -0.446 2.614
H -0.720 -2.447 0.377
H -1.337 1.838 0.715
H 0.723 -0.797 -0.859
O 0.178 0.386 2.221
C 0.023 0.211 0.879
H 1.856 -0.804 0.502
F 0.695 2.177 -1.826
F -0.930 1.676 -3.147
F 0.462 -2.411 1.978
O -0.987 0.891 -1.140
C 0.805 -0.882 0.221